Bond strengths of C=CCNC(=O)OCC(F)(F)F (computed, gas phase, 298.15 K, machine-learned potential, ±2 kJ/mol)

{"bond": "C-H", "radicals_formed": "C=C[CH]NC(=O)OCC(F)(F)F + hydrogen atom ([H])", "bond_dissociation_enthalpy_kj_per_mol": 334.5}
{"bond": "C-N", "radicals_formed": "allyl radical ([CH2]C=C) + [NH]C(=O)OCC(F)(F)F", "bond_dissociation_enthalpy_kj_per_mol": 346.5}
{"bond": "C-O", "radicals_formed": "C=CCNC([O])=O + [CH2]C(F)(F)F", "bond_dissociation_enthalpy_kj_per_mol": 369.1}
{"bond": "C-C", "radicals_formed": "vinyl radical ([CH]=C) + [CH2]NC(=O)OCC(F)(F)F", "bond_dissociation_enthalpy_kj_per_mol": 395.8}
{"bond": "C-C", "radicals_formed": "[CH2]OC(=O)NCC=C + F[C](F)F", "bond_dissociation_enthalpy_kj_per_mol": 404.2}
{"bond": "C-H", "radicals_formed": "C=CCNC(=O)O[CH]C(F)(F)F + hydrogen atom ([H])", "bond_dissociation_enthalpy_kj_per_mol": 415.4}
{"bond": "C-O", "radicals_formed": "C=CCN[C]=O + [O]CC(F)(F)F", "bond_dissociation_enthalpy_kj_per_mol": 416.7}
{"bond": "C-N", "radicals_formed": "C=CC[NH] + O=[C]OCC(F)(F)F", "bond_dissociation_enthalpy_kj_per_mol": 435.5}
{"bond": "N-H", "radicals_formed": "C=CC[N]C(=O)OCC(F)(F)F + hydrogen atom ([H])", "bond_dissociation_enthalpy_kj_per_mol": 458.0}
{"bond": "C-H", "radicals_formed": "C=[C]CNC(=O)OCC(F)(F)F + hydrogen atom ([H])", "bond_dissociation_enthalpy_kj_per_mol": 459.2}
{"bond": "C-H", "radicals_formed": "[CH]=CCNC(=O)OCC(F)(F)F + hydrogen atom ([H])", "bond_dissociation_enthalpy_kj_per_mol": 465.1}
{"bond": "C-F", "radicals_formed": "C=CCNC(=O)OC[C](F)F + fluorine atom ([F])", "bond_dissociation_enthalpy_kj_per_mol": 531.6}